Computed reaction energies (isolated molecules, 298.15 K, from a machine-learned potential, ±3 kJ/mol):

{"reaction": "CC(=O)CC1CC(C(C)(C)C)C1Br → CC(=O)CC1C=C(C(C)(C)C)C1 + hydrogen bromide (Br)", "delta_h_kj_per_mol": 87.3, "delta_g_kj_per_mol": 40.3}
{"reaction": "CC(O)(O)CC1C=C(C(C)(C)C)C1 → CC(=O)CC1C=C(C(C)(C)C)C1 + water (O)", "delta_h_kj_per_mol": 18.6, "delta_g_kj_per_mol": -33.2}
{"reaction": "CC(=O)CC1(Cl)C=C(C(C)(C)C)C1 + hydrogen chloride (Cl) → CC(=O)CC1C=C(C(C)(C)C)C1 + chlorine (ClCl)", "delta_h_kj_per_mol": 134.7, "delta_g_kj_per_mol": 129.3}
{"reaction": "COC(C)(O)CC1C=C(C(C)(C)C)C1 → CC(=O)CC1C=C(C(C)(C)C)C1 + methanol (CO)", "delta_h_kj_per_mol": 32.6, "delta_g_kj_per_mol": -26.5}
{"reaction": "NNc1ccc(Cl)nc1Cl + hydrogen chloride (Cl) → NNc1cccnc1Cl + chlorine (ClCl)", "delta_h_kj_per_mol": 124.2, "delta_g_kj_per_mol": 122.3}
{"reaction": "NNc1c(Cl)ccnc1Cl + hydrogen chloride (Cl) → NNc1cccnc1Cl + chlorine (ClCl)", "delta_h_kj_per_mol": 106.3, "delta_g_kj_per_mol": 104.1}
{"reaction": "NNc1c([N+](=O)[O-])ccnc1Cl + water (O) → NNc1cccnc1Cl + nitric acid (O[N+](=O)[O-])", "delta_h_kj_per_mol": 95.2, "delta_g_kj_per_mol": 88.8}
{"reaction": "NNc1ccc([N+](=O)[O-])nc1Cl + water (O) → NNc1cccnc1Cl + nitric acid (O[N+](=O)[O-])", "delta_h_kj_per_mol": 122.5, "delta_g_kj_per_mol": 117.0}
{"reaction": "ethane (CC) + CC(C)CS(=O)(=O)NCF → CC(C)(C)CS(=O)(=O)NCF + methane (C)", "delta_h_kj_per_mol": -16.6, "delta_g_kj_per_mol": -9.2}
{"reaction": "CC(C)(CCl)CS(=O)(=O)NCF + hydrogen chloride (Cl) → CC(C)(C)CS(=O)(=O)NCF + chlorine (ClCl)", "delta_h_kj_per_mol": 119.7, "delta_g_kj_per_mol": 116.4}
{"reaction": "neopentane (CC(C)(C)C) + CS(=O)(=O)NCF → CC(C)(C)CS(=O)(=O)NCF + methane (C)", "delta_h_kj_per_mol": -5.5, "delta_g_kj_per_mol": 0.6}
{"reaction": "CC(C)(C)C(Cl)S(=O)(=O)NCF + hydrogen chloride (Cl) → CC(C)(C)CS(=O)(=O)NCF + chlorine (ClCl)", "delta_h_kj_per_mol": 92.0, "delta_g_kj_per_mol": 90.1}
{"reaction": "NC(=O)c1cc(C(=O)OCCO)cc([N+](=O)[O-])c1 + water (O) → NC(=O)c1cccc(C(=O)OCCO)c1 + nitric acid (O[N+](=O)[O-])", "delta_h_kj_per_mol": 117.0, "delta_g_kj_per_mol": 113.0}
{"reaction": "NC(=O)c1cccc(C(=O)OCCO)c1Cl + hydrogen chloride (Cl) → NC(=O)c1cccc(C(=O)OCCO)c1 + chlorine (ClCl)", "delta_h_kj_per_mol": 86.8, "delta_g_kj_per_mol": 85.0}
{"reaction": "NC(=O)c1cccc(C(=O)OC(Cl)CO)c1 + hydrogen chloride (Cl) → NC(=O)c1cccc(C(=O)OCCO)c1 + chlorine (ClCl)", "delta_h_kj_per_mol": 125.4, "delta_g_kj_per_mol": 123.2}
{"reaction": "CCOC(=O)c1cccc(C(N)=O)c1 + methanol (CO) → NC(=O)c1cccc(C(=O)OCCO)c1 + methane (C)", "delta_h_kj_per_mol": -22.9, "delta_g_kj_per_mol": -11.8}
{"reaction": "O=[N+]([O-])c1ccc(C2CC2)nc1[N+](=O)[O-] + water (O) → O=[N+]([O-])c1cccc(C2CC2)n1 + nitric acid (O[N+](=O)[O-])", "delta_h_kj_per_mol": 83.1, "delta_g_kj_per_mol": 76.5}
{"reaction": "O=[N+]([O-])c1nc(C2CC2)ccc1Cl + hydrogen chloride (Cl) → O=[N+]([O-])c1cccc(C2CC2)n1 + chlorine (ClCl)", "delta_h_kj_per_mol": 96.0, "delta_g_kj_per_mol": 94.5}
{"reaction": "O=[N+]([O-])c1cc(C2CC2)nc([N+](=O)[O-])c1 + water (O) → O=[N+]([O-])c1cccc(C2CC2)n1 + nitric acid (O[N+](=O)[O-])", "delta_h_kj_per_mol": 108.2, "delta_g_kj_per_mol": 102.3}
{"reaction": "O=[N+]([O-])c1ccc(Cl)c(C2CC2)n1 + hydrogen chloride (Cl) → O=[N+]([O-])c1cccc(C2CC2)n1 + chlorine (ClCl)", "delta_h_kj_per_mol": 114.7, "delta_g_kj_per_mol": 112.5}
{"reaction": "O=[N+]([O-])c1c(Br)ccnc1C(F)(F)F + water (O) → FC(F)(F)c1cc(Br)ccn1 + nitric acid (O[N+](=O)[O-])", "delta_h_kj_per_mol": 67.7, "delta_g_kj_per_mol": 61.6}
{"reaction": "FC(F)(F)c1nccc(Br)c1Cl + hydrogen chloride (Cl) → FC(F)(F)c1cc(Br)ccn1 + chlorine (ClCl)", "delta_h_kj_per_mol": 95.1, "delta_g_kj_per_mol": 92.0}
{"reaction": "FC(F)(F)c1cc(Cl)ccn1 + hydrogen bromide (Br) → FC(F)(F)c1cc(Br)ccn1 + hydrogen chloride (Cl)", "delta_h_kj_per_mol": -3.8, "delta_g_kj_per_mol": -3.7}
{"reaction": "COc1ccc(C2COC(=O)C2(N)Cl)cc1 + hydrogen chloride (Cl) → COc1ccc(C2COC(=O)C2N)cc1 + chlorine (ClCl)", "delta_h_kj_per_mol": 136.4, "delta_g_kj_per_mol": 131.6}
{"reaction": "COc1ccc(C2COC(=O)C2N)c([N+](=O)[O-])c1 + water (O) → COc1ccc(C2COC(=O)C2N)cc1 + nitric acid (O[N+](=O)[O-])", "delta_h_kj_per_mol": 112.0, "delta_g_kj_per_mol": 104.7}
{"reaction": "COc1ccc(C2COC(=O)C2N)cc1Cl + hydrogen chloride (Cl) → COc1ccc(C2COC(=O)C2N)cc1 + chlorine (ClCl)", "delta_h_kj_per_mol": 112.3, "delta_g_kj_per_mol": 109.1}
{"reaction": "COc1ccc(C2COC(=O)C2N)c(Cl)c1 + hydrogen chloride (Cl) → COc1ccc(C2COC(=O)C2N)cc1 + chlorine (ClCl)", "delta_h_kj_per_mol": 120.0, "delta_g_kj_per_mol": 116.9}
{"reaction": "propene (C=CC) + CC(=O)CNC(=O)c1ccccc1 → C=CC(NC(=O)c1ccccc1)C(C)=O + methane (C)", "delta_h_kj_per_mol": -8.2, "delta_g_kj_per_mol": 3.0}
{"reaction": "C=CC(NC(=O)c1ccccc1Cl)C(C)=O + hydrogen chloride (Cl) → C=CC(NC(=O)c1ccccc1)C(C)=O + chlorine (ClCl)", "delta_h_kj_per_mol": 117.4, "delta_g_kj_per_mol": 114.9}
{"reaction": "CC(=O)C(CCCl)NC(=O)c1ccccc1 → C=CC(NC(=O)c1ccccc1)C(C)=O + hydrogen chloride (Cl)", "delta_h_kj_per_mol": 70.9, "delta_g_kj_per_mol": 26.2}
{"reaction": "C=CC(Cl)(NC(=O)c1ccccc1)C(C)=O + hydrogen chloride (Cl) → C=CC(NC(=O)c1ccccc1)C(C)=O + chlorine (ClCl)", "delta_h_kj_per_mol": 120.6, "delta_g_kj_per_mol": 115.7}
{"reaction": "N#CC(O)C1CC(F)C(=O)O1 → O=CC1CC(F)C(=O)O1 + hydrogen cyanide (C#N)", "delta_h_kj_per_mol": 65.7, "delta_g_kj_per_mol": 18.2}
{"reaction": "O=C1OC(C(=O)O)CC1F + water (O) → O=CC1CC(F)C(=O)O1 + hydrogen peroxide (OO)", "delta_h_kj_per_mol": 365.6, "delta_g_kj_per_mol": 358.4}
{"reaction": "O=CC1(Cl)CC(F)C(=O)O1 + hydrogen chloride (Cl) → O=CC1CC(F)C(=O)O1 + chlorine (ClCl)", "delta_h_kj_per_mol": 124.9, "delta_g_kj_per_mol": 121.5}
{"reaction": "O=C1OC(C=NO)CC1F + water (O) → O=CC1CC(F)C(=O)O1 + hydroxylamine (NO)", "delta_h_kj_per_mol": 60.0, "delta_g_kj_per_mol": 52.4}
{"reaction": "C#Cc1c(NC(C)=O)csc1Cl + hydrogen chloride (Cl) → C#Cc1cscc1NC(C)=O + chlorine (ClCl)", "delta_h_kj_per_mol": 104.5, "delta_g_kj_per_mol": 102.8}
{"reaction": "C=Cc1cscc1NC(C)=O → C#Cc1cscc1NC(C)=O + hydrogen ([H][H])", "delta_h_kj_per_mol": 160.3, "delta_g_kj_per_mol": 122.4}
{"reaction": "C#Cc1csc(Cl)c1NC(C)=O + hydrogen chloride (Cl) → C#Cc1cscc1NC(C)=O + chlorine (ClCl)", "delta_h_kj_per_mol": 84.8, "delta_g_kj_per_mol": 83.7}
{"reaction": "C=CCNS(=O)(=O)c1cccc(NC(C)=O)c1 → C#CCNS(=O)(=O)c1cccc(NC(C)=O)c1 + hydrogen ([H][H])", "delta_h_kj_per_mol": 177.7, "delta_g_kj_per_mol": 141.2}
{"reaction": "C#CCNS(=O)(=O)c1cc(NC(C)=O)ccc1[N+](=O)[O-] + water (O) → C#CCNS(=O)(=O)c1cccc(NC(C)=O)c1 + nitric acid (O[N+](=O)[O-])", "delta_h_kj_per_mol": 102.1, "delta_g_kj_per_mol": 93.9}
{"reaction": "C#CCNS(=O)(=O)c1cccc(NC(=O)CCl)c1 + hydrogen chloride (Cl) → C#CCNS(=O)(=O)c1cccc(NC(C)=O)c1 + chlorine (ClCl)", "delta_h_kj_per_mol": 111.7, "delta_g_kj_per_mol": 106.1}
{"reaction": "C#CCNS(=O)(=O)c1cccc(NC(C)=O)c1Cl + hydrogen chloride (Cl) → C#CCNS(=O)(=O)c1cccc(NC(C)=O)c1 + chlorine (ClCl)", "delta_h_kj_per_mol": 109.3, "delta_g_kj_per_mol": 105.8}
{"reaction": "CC(C)(CCl)CNS(=O)(=O)CCl + hydrogen chloride (Cl) → CC(C)(C)CNS(=O)(=O)CCl + chlorine (ClCl)", "delta_h_kj_per_mol": 123.6, "delta_g_kj_per_mol": 119.8}
{"reaction": "ethane (CC) + CC(C)CNS(=O)(=O)CCl → CC(C)(C)CNS(=O)(=O)CCl + methane (C)", "delta_h_kj_per_mol": -23.0, "delta_g_kj_per_mol": -16.7}
{"reaction": "CC(C)(C)CNS(=O)(=O)C(Cl)Cl + hydrogen chloride (Cl) → CC(C)(C)CNS(=O)(=O)CCl + chlorine (ClCl)", "delta_h_kj_per_mol": 97.8, "delta_g_kj_per_mol": 95.0}
{"reaction": "CC(C)(C)CNS(=O)(=O)CO + hydrogen chloride (Cl) → CC(C)(C)CNS(=O)(=O)CCl + water (O)", "delta_h_kj_per_mol": -7.3, "delta_g_kj_per_mol": -9.2}